**Computed isomers of C16H19FN2OS3 (isolated molecules, 298.15 K, from a machine-learned potential, ±0.3 kcal/mol)**

| isomer | enthalpy above the lowest of these (kcal/mol) |
| --- | --- |
| CO[C@H]1S[C@H](C(C)C)[C@H](Sc2sc(N)cc2F)c2ccncc21 | 0.0 |
| CO[C@H]1S[C@H](C(C)C)[C@@H](Sc2sc(N)cc2F)c2ccncc21 | 0.7 |
| CO[C@H]1S[C@@H](C(C)C)[C@H](Sc2sc(N)cc2F)c2ccncc21 | 1.1 |
| CO[C@H]1S[C@@H](C(C)C)[C@@H](Sc2sc(N)cc2F)c2ccncc21 | 2.7 |